# Deprotonation enthalpies, calculated (gas phase, 298.15 K, ±0.02 eV)

## NCC1CC(O)OC1=O

ion formed: atom; deprotonation enthalpy (eV)
NC[C-]1CC(O)OC1=O: C; 15.772
[NH-]CC1CC(O)OC1=O: N; 16.776

## O=c1ccn(CO)cc1

O=c1ccn(C[O-])cc1: O; 14.881

## CSc1cnccc1S

CSc1cnccc1[S-]: S; 14.293